Proton affinity by substituent, computed (gas phase, 298.15 K, machine-learned potential, ±0.5 kcal/mol):

| substituent | molecule | product | proton affinity (kcal/mol) |
| --- | --- | --- | --- |
| cyano | N#Cc1cccc(Br)n1 | N#Cc1cccc(Br)[nH+]1 | 204.0 |
| nitro | O=[N+]([O-])c1cccc(Br)n1 | O=[N+]([O-])c1cccc(Br)[nH+]1 | 204.4 |
| fluoro | Fc1cccc(Br)n1 | Fc1cccc(Br)[nH+]1 | 206.4 |
| trifluoromethyl | FC(F)(F)c1cccc(Br)n1 | FC(F)(F)c1cccc(Br)[nH+]1 | 207.1 |
| methylsulfonyl | CS(=O)(=O)c1cccc(Br)n1 | CS(=O)(=O)c1cccc(Br)[nH+]1 | 210.4 |
| chloro | Clc1cccc(Br)n1 | Clc1cccc(Br)[nH+]1 | 210.8 |
| bromo | Brc1cccc(Br)n1 | Brc1cccc(Br)[nH+]1 | 211.8 |
| hydroxy | Oc1cccc(Br)n1 | Oc1cccc(Br)[nH+]1 | 212.8 |
| formyl | O=Cc1cccc(Br)n1 | O=Cc1cccc(Br)[nH+]1 | 212.9 |
| carboxy | O=C(O)c1cccc(Br)n1 | O=C(O)c1cccc(Br)[nH+]1 | 213.8 |
| mercapto | Sc1cccc(Br)n1 | Sc1cccc(Br)[nH+]1 | 214.6 |
| carbamoyl | NC(=O)c1cccc(Br)n1 | NC(=O)c1cccc(Br)[nH+]1 | 214.7 |
| H | 2-bromopyridine, Brc1ccccn1 | Brc1cccc[nH+]1 | 216.5 |
| acetyl | CC(=O)c1cccc(Br)n1 | CC(=O)c1cccc(Br)[nH+]1 | 216.9 |
| ethynyl | C#Cc1cccc(Br)n1 | C#Cc1cccc(Br)[nH+]1 | 217.4 |
| methoxy | COc1cccc(Br)n1 | COc1cccc(Br)[nH+]1 | 217.4 |
| methylthio | CSc1cccc(Br)n1 | CSc1cccc(Br)[nH+]1 | 218.3 |
| vinyl | C=Cc1cccc(Br)n1 | C=Cc1cccc(Br)[nH+]1 | 219.2 |
| acetoxy | CC(=O)Oc1cccc(Br)n1 | CC(=O)Oc1cccc(Br)[nH+]1 | 219.7 |
| methoxycarbonyl | COC(=O)c1cccc(Br)n1 | COC(=O)c1cccc(Br)[nH+]1 | 220.1 |
| amino | Nc1cccc(Br)n1 | Nc1cccc(Br)[nH+]1 | 220.6 |
| ethyl | CCc1cccc(Br)n1 | CCc1cccc(Br)[nH+]1 | 221.3 |
| cyclopropyl | Brc1cccc(C2CC2)n1 | Brc1cccc(C2CC2)[nH+]1 | 221.4 |
| isopropyl | CC(C)c1cccc(Br)n1 | CC(C)c1cccc(Br)[nH+]1 | 222.1 |
| hydroxymethyl | OCc1cccc(Br)n1 | OCc1cccc(Br)[nH+]1 | 222.3 |
| phenyl | Brc1cccc(-c2ccccc2)n1 | Brc1cccc(-c2ccccc2)[nH+]1 | 222.9 |
| tert-butyl | CC(C)(C)c1cccc(Br)n1 | CC(C)(C)c1cccc(Br)[nH+]1 | 223.3 |
| benzyl | Brc1cccc(Cc2ccccc2)n1 | Brc1cccc(Cc2ccccc2)[nH+]1 | 226.1 |
| dimethylamino | CN(C)c1cccc(Br)n1 | CN(C)c1cccc(Br)[nH+]1 | 226.7 |
| aminomethyl | NCc1cccc(Br)n1 | NCc1cccc(Br)[nH+]1 | 228.2 |